**Vibrations of CC(=O)OCO[SiH2][S@](C)=O, C4H10O4SSi (computed, isolated molecules, harmonic)**

Harmonic vibrations (cm^-1): 29, 48, 66, 76, 110, 134, 162, 184, 214, 255, 300, 335, 356, 396, 430, 524, 575, 599, 675, 681, 734, 787, 850, 866, 950, 962, 972, 1016, 1042, 1074, 1076, 1151, 1186, 1272, 1330, 1341, 1403, 1454, 1461, 1479, 1480, 1490, 1521, 1804, 2259, 2314, 3042, 3071, 3085, 3149, 3152, 3156, 3166, 3181
Zero-point energy: 385 kJ/mol
Entropy at 298.15 K (vibrations below 60 cm^-1 counted as 60): 474.3 J/(mol K)
Rotational constants (GHz): 1.371, 0.837, 0.657